Enthalpies of homolysis, computed (isolated molecules, 298.15 K, from a machine-learned potential, ±2 kJ/mol)

CS(=O)N1CC1CO

bond: radicals formed | enthalpy of homolysis (kJ/mol)
- N-S: C[S]=O + OCC1C[N]1 | 226
- C-S: methyl radical ([CH3]) + O=[S]N1CC1CO | 235
- C-H: CS(=O)N1CC1[CH]O + hydrogen atom ([H]) | 383
- C-O: [CH2]C1CN1S(C)=O + hydroxyl radical ([OH]) | 390
- C-C: CS(=O)N1[CH]C1 + [CH2]O | 400
- C-H: CS(=O)N1C[C]1CO + hydrogen atom ([H]) | 433
- C-H: [CH2]S(=O)N1CC1CO + hydrogen atom ([H]) | 436
- C-H: CS(=O)N1[CH]C1CO + hydrogen atom ([H]) | 446
- O-H: CS(=O)N1CC1C[O] + hydrogen atom ([H]) | 447

CS(=O)N1CC1c1ccc(N)cc1

- N-S: C[S]=O + Nc1ccc(C2C[N]2)cc1 | 226
- C-S: methyl radical ([CH3]) + Nc1ccc(C2CN2[S]=O)cc1 | 235
- N-H: CS(=O)N1CC1c1ccc([NH])cc1 + hydrogen atom ([H]) | 378
- C-H: CS(=O)N1C[C]1c1ccc(N)cc1 + hydrogen atom ([H]) | 408
- C-H: [CH2]S(=O)N1CC1c1ccc(N)cc1 + hydrogen atom ([H]) | 432
- C-N: CS(=O)N1CC1c1cc[c]cc1 + amino radical ([NH2]) | 437
- C-H: CS(=O)N1[CH]C1c1ccc(N)cc1 + hydrogen atom ([H]) | 446
- C-C: CS(=O)N1[CH]C1 + Nc1cc[c]cc1 | 471
- C-H: CS(=O)N1CC1c1[c]cc(N)cc1 + hydrogen atom ([H]) | 472
- C-H: CS(=O)N1CC1c1c[c]c(N)cc1 + hydrogen atom ([H]) | 473

CS(=O)N1CC1c1ccco1

- N-S: C[S]=O + c1coc(C2C[N]2)c1 | 224
- C-S: methyl radical ([CH3]) + O=[S]N1CC1c1ccco1 | 236
- C-H: CS(=O)N1C[C]1c1ccco1 + hydrogen atom ([H]) | 405
- C-H: [CH2]S(=O)N1CC1c1ccco1 + hydrogen atom ([H]) | 432
- C-H: CS(=O)N1[CH]C1c1ccco1 + hydrogen atom ([H]) | 445
- C-C: CS(=O)N1[CH]C1 + [c]1ccco1 | 498
- C-H: CS(=O)N1CC1c1c[c]co1 + hydrogen atom ([H]) | 502
- C-H: CS(=O)N1CC1c1cc[c]o1 + hydrogen atom ([H]) | 502
- C-H: CS(=O)N1CC1c1[c]cco1 + hydrogen atom ([H]) | 503